Enthalpies of isomers (computed, gas phase, 298.15 K):

**C6H9NO4 (±0.2 kcal/mol)**

isomer: ΔH relative to the lowest isomer listed (kcal/mol)
O=C[C@@]1(O)CCC[C@@H]1[N+](=O)[O-]: 0.2
O=C[C@@]1(O)CCC[C@H]1[N+](=O)[O-]: 0.0

**C7H9BO4 (±0.2 kcal/mol)**

CC#C[C@@H](O)/C=C/C(=O)B(O)O: 0.0
CC#C[C@@H](O)/C=C\C(=O)B(O)O: 2.3

**C9H9NO4 (±0.6 kcal/mol)**

COC(=O)c1ccnc(OC(C)=O)c1: 16.9
O=C(O)c1cccc(C(=O)NCO)c1: 0.0
NC(=O)[C@@H]1COC(=O)[C@H]1c1ccco1: 22.3
COC(=O)c1ccc(C)c([N+](=O)[O-])c1: 80.1
O=C(O)C[C@@H](C(=O)O)c1ccncc1: 1.1
O=[N+]([O-])c1ccc(C2COOC2)cc1: 153.4
C[C@@H](C(=O)O)c1ccc([N+](=O)[O-])cc1: 70.6
COC(=O)[C@@H]1C(=O)N[C@H]1c1ccco1: 45.3
CC(=O)Oc1cncc(OC(C)=O)c1: 21.5
O=C1NC(=O)[C@@H](c2ccco2)[C@@H]1CO: 21.3
CCc1cc(C(=O)O)cc([N+](=O)[O-])c1: 68.6
CC(=O)Nc1ccc(C(=O)OO)cc1: 60.2

**C8H12O3S (±0.2 kcal/mol)**

CSCC(=O)/C=C(/O)CC(C)=O: 5.5
CSCC(=O)/C=C(\O)CC(C)=O: 0.0

**C10H13N3OS (±0.2 kcal/mol)**

c1cnc(S[C@@]23CC[C@H]2CNCO3)cn1: 14.0
c1cnc(S[C@@]23CC[C@@H]2CNCO3)cn1: 0.0

**C12H13NO2 (±0.7 kcal/mol)**

CC(=O)N1C[C@@H](c2ccccc2)CC1=O: 0.0
CC(=O)[C@@H]1CC(=O)N(c2ccccc2)C1: 10.8
O=C[C@@H]1CCN(c2ccccc2)C(=O)C1: 20.6
O=C[C@@H]1CC(=O)N(Cc2ccccc2)C1: 17.5
O=CN1C[C@@H](Cc2ccccc2)CC1=O: 4.5
O=CN1CC[C@@H](c2ccccc2)CC1=O: 5.6